## Computed electron affinities of radicals (isolated molecules, 298.15 K, ±2 kJ/mol)

radical: anion, electron affinity (kJ/mol)
COC[C]1CCC(C(C)C)C1=O: COC[C-]1CCC(C(C)C)C1=O, 191.8
COCC1CC[C](C(C)C)C1=O: COCC1CC[C-](C(C)C)C1=O, 165.8
[O]C(=O)C(Cc1ccc(Cl)cc1)B(O)O: O=C([O-])C(Cc1ccc(Cl)cc1)B(O)O, 411.7
O=C(O)[C](Cc1ccc(Cl)cc1)B(O)O: O=C(O)[C-](Cc1ccc(Cl)cc1)B(O)O, 263.5
[O]B(O)C(Cc1ccc(Cl)cc1)C(=O)O: O=C(O)C(Cc1ccc(Cl)cc1)B([O-])O, 410.7
[O]Cc1cccc(NCC2CC2)c1: [O-]Cc1cccc(NCC2CC2)c1, 201.4
OCc1cccc([N]CC2CC2)c1: OCc1cccc([N-]CC2CC2)c1, 187.3
[O]C(=O)N1CCC(CO)CC1=O: O=C([O-])N1CCC(CO)CC1=O, 346.3
[O]CC1CCN(C(=O)O)C(=O)C1: O=C(O)N1CCC(C[O-])CC1=O, 266.0
O=C(O)N1CCC(CO)[CH]C1=O: O=C(O)N1CCC(CO)[CH-]C1=O, 270.1
[CH2]S(=O)(=O)CC1CO1: [CH2-]S(=O)(=O)CC1CO1, 230.6
CC(C)c1nccc(C[O])n1: CC(C)c1nccc(C[O-])n1, 234.3
CO[CH]C(=O)CCc1ccccc1: CO[CH-]C(=O)CCc1ccccc1, 161.9
COCC(=O)[CH]Cc1ccccc1: COCC(=O)[CH-]Cc1ccccc1, 200.8